## Geometry, computed (gas phase, Å, at the energy minimum)

36
C11H16N4O4S
C 2.6864 -0.7998 2.5984
C 1.8038 -1.6423 -0.7887
H -2.4844 3.7721 -0.1748
C 2.2796 -1.9766 2.0049
H -4.0645 0.7206 -0.4299
N 3.7967 -2.5447 3.5421
H -0.0434 2.5751 0.6745
N 2.9716 -2.9811 2.5924
H -2.3963 2.3389 -2.1728
C -0.2502 1.4410 -1.1786
H -3.9792 -0.8719 -2.0191
H 2.8735 -3.9616 2.3909
O 1.7090 0.9094 0.1398
H -0.1756 3.5851 -0.7476
C 3.6327 -1.2192 3.5478
N -3.8305 1.1197 -1.3328
H 2.3559 0.1916 2.3494
C -0.5547 2.6801 -0.2792
H -0.0529 1.7383 -2.2112
H 0.1300 -0.9348 -1.8287
H 4.2026 -0.6192 4.2350
S 1.1262 -2.3592 0.7552
O 1.1858 -3.7907 0.6239
C -2.1105 2.7548 -0.0979
H 2.7814 -1.2342 -0.5447
C 0.8988 0.5846 -0.7074
N 0.9560 -0.6375 -1.3294
H 1.8941 -2.4881 -1.4649
H -1.6592 0.2505 -0.1157
O -0.1138 -1.6967 1.0235
C -3.4358 0.0437 -2.2371
H -3.5942 0.3438 -3.2706
O -1.9909 -0.2003 -2.0990
C -1.5781 0.7154 -1.1090
H -2.4030 2.3552 0.8738
C -2.5667 1.8382 -1.2128
SMILES: O=C(NCS(=O)(=O)c1ccn[nH]1)[C@@H]1CC[C@@H]2NCO[C@H]21

36
C11H16N4O4S
O -1.2436 0.1133 -2.3064
H -1.8983 1.6846 0.4057
C 0.0952 -2.7538 1.3814
C -1.2889 2.8114 -1.4023
C 2.3849 0.9812 0.1257
C -1.3580 0.2710 -1.1083
H -0.1160 -3.3405 4.5664
C -1.5818 -2.1202 -0.7186
H 0.3029 3.5787 -2.7303
N -1.6590 -0.7682 -0.2644
C 0.2564 1.8120 0.0658
H 0.2618 2.6822 0.7305
H -0.5528 -4.6895 2.1989
O 1.0368 -2.0129 -0.8876
N 2.3379 2.2285 -0.6610
O 1.0484 0.7898 0.6485
C -1.1802 1.6079 -0.4108
H 3.0419 2.1891 -1.3872
N 0.4179 -1.7383 3.3401
H -2.3352 -2.7573 -0.2608
H -1.9154 3.5942 -0.9815
H 0.3783 4.2256 -1.0861
H 2.6190 0.0978 -0.4744
C 0.9850 2.1663 -1.1950
H 3.0770 1.0752 0.9599
H 0.7558 -0.7380 1.5765
C -0.0007 -2.9874 3.5568
H -1.6596 -0.5948 0.7262
N 0.4692 -1.6150 2.0120
C -0.2278 -3.6774 2.3550
H -1.7506 2.4620 -2.3220
S 0.0163 -2.8655 -0.3568
H -1.6678 -2.1395 -1.8042
H 0.8648 1.3366 -1.9037
O -0.0736 -4.2480 -0.7079
C 0.1595 3.3386 -1.6801
SMILES: O=C(NCS(=O)(=O)c1ccn[nH]1)[C@@H]1CC[C@H]2NCO[C@@H]21